**Computed enthalpies of isomers (gas phase, 298.15 K)**

C14H20F3N5O (±4 kJ/mol)

isomer,ΔH relative to the lowest isomer listed (kJ/mol)
CCn1cc(NCn2cnnc2OC(F)(F)F)cc1C(C)(C)C,169.8
C[C@](N)(c1cccnc1)[C@H](N)NC(=O)[C@H]1CN[C@H](C(F)(F)F)C1,0.0

C14H17FN4 (±3 kJ/mol)

isomer,ΔH relative to the lowest isomer listed (kJ/mol)
C=C[C@H]1[C@](F)(CN)NC[C@]1(N)C#Cc1ccccn1,214.3
CNc1c(F)n[nH]c1N(C)c1ccc2c(c1)CCC2,106.6
Fc1cc2ncc(CNC3CCCCC3)nc2cn1,0.0

C12H12F3N3O5 (±4 kJ/mol)

isomer,ΔH relative to the lowest isomer listed (kJ/mol)
O=C(NCO[C@H]1O[C@@H]1OC(F)(F)F)Nc1cccc(/C=N/O)c1,0.0
O=C(N[C@]1([N+](=O)[O-])CNCOC1)c1cccc(OC(F)(F)F)c1,43.1

C11H20F3N3O4S (±1.3 kJ/mol)

isomer,ΔH relative to the lowest isomer listed (kJ/mol)
CN[C@H]1CO[C@]2(S(N)(=O)=O)[C@@H](OC(F)(F)F)CC[C@@]12N(C)C,60.1
CN[C@H]1CO[C@@]2(S(N)(=O)=O)[C@H](OC(F)(F)F)CC[C@]12N(C)C,63.7
CN[C@H]1CO[C@]2(S(N)(=O)=O)[C@H](OC(F)(F)F)CC[C@@]12N(C)C,67.7
CN[C@H]1CO[C@]2(S(N)(=O)=O)[C@@H](OC(F)(F)F)CC[C@]12N(C)C,0.0

C5H6F3NO3S (±2 kJ/mol)

isomer,ΔH relative to the lowest isomer listed (kJ/mol)
O=[N+]([O-])[C@H]1C[C@H](OC(F)(F)F)CS1,163.9
C[S@](=O)[C@H]1C(=O)N[C@@H]1OC(F)(F)F,13.4
CS(=O)(=O)[C@](O)(C#N)CC(F)(F)F,0.0

C6H12O2S (±0.8 kJ/mol)

isomer,ΔH relative to the lowest isomer listed (kJ/mol)
CO[C@H]1C[C@H](SC)CO1,0.0
CO[C@H]1C[C@@H](SC)CO1,0.3

C6H7NO5 (±0.9 kJ/mol)

isomer,ΔH relative to the lowest isomer listed (kJ/mol)
O=C(O)C/C=C/C(=O)C[N+](=O)[O-],0.0
O=C(O)C/C=C\C(=O)C[N+](=O)[O-],1.7

C17H30N2OSi (±1.3 kJ/mol)

isomer,ΔH relative to the lowest isomer listed (kJ/mol)
C#C[C@H]1[C@H](CO)N[C@@H]2[C@@H]3CCCC[C@H]3CN[C@]12[Si](C)(C)C,0.0
C#C[C@H]1[C@H](CO)N[C@H]2[C@@H]3CCCC[C@@H]3CN[C@@]12[Si](C)(C)C,31.3
C#C[C@H]1[C@H](CO)N[C@H]2[C@H]3CCCC[C@H]3CN[C@@]12[Si](C)(C)C,21.1
C#C[C@H]1[C@H](CO)N[C@@H]2[C@H]3CCCC[C@@H]3CN[C@@]12[Si](C)(C)C,35.0